**Isomers of C11H10OS (calculated, isolated molecules, 298.15 K, machine-learned potential, ±2 kJ/mol)**

isomer,relative enthalpy (kJ/mol)
O[C@@H](c1ccccc1)c1cccs1,0
C[S@@](=O)c1cccc2ccccc12,15
S[C@@H](c1ccccc1)c1ccco1,41
C=C/C=C(/C(=O)S)c1ccccc1,45
C#Cc1cccc(C(=O)CSC)c1,138